## Enthalpies of isomers (computed, gas phase, 298.15 K)

### C12H19N5O3S (±0.9 kcal/mol)

isomer: ΔH relative to the lowest isomer listed (kcal/mol)
NS(=O)(=O)/C(=C/[C@]12CCCC[C@H]1CC[C@@H]2O)n1cnnn1: 0.0
C[C@](CNC(=O)N[C@@H]1CCCNC1)(c1cnsc1)[N+](=O)[O-]: 3.3
COC(=O)N(c1nnon1)[C@H]1C[C@](C)(S)C[C@H]2CCN[C@H]21: 6.8
O=S(=O)(C/C=N/[C@H]1CCCCNCC1)c1nncnc1O: 13.1
CO[C@]12CS[C@H](CCO)[C@@H]1C[C@@H](/N=N\c1conn1)CN2: 52.1

### C5H11NOS (±0.18 kcal/mol)

COC/C=N/CSC: 0.0
COC/C=N\CSC: 2.5

### C16H26FNO4 (±0.3 kcal/mol)

C=C[C@H]1[C@H](CCO)C[C@@H]2C[C@@H](CO)NC[C@]2(F)[C@@H]1C(=O)OC: 0.0
C=C[C@H]1[C@H](CCO)C[C@@H]2C[C@@H](CO)NC[C@]2(F)[C@H]1C(=O)OC: 2.1
C=C[C@H]1[C@H](CCO)C[C@@H]2C[C@H](CO)NC[C@]2(F)[C@@H]1C(=O)OC: 3.4
C=C[C@H]1[C@H](CCO)C[C@H]2C[C@H](CO)NC[C@]2(F)[C@H]1C(=O)OC: 7.4

### C3H4N2O3 (±0.18 kcal/mol)

O=C[C@H]1N[C@@H]1[N+](=O)[O-]: 0.0
O=C[C@H]1N[C@H]1[N+](=O)[O-]: 2.3

### C11H13FN4O (±0.7 kcal/mol)

C[C@](CF)(CNC(=O)CC#N)c1ccncn1: 0.0
N#Cc1cccc(O[C@H]2C[C@@H](F)C[C@@H]2NN)n1: 35.3
CCN(C)c1ncnnc1Cc1occc1F: 56.1

### C5H10O2S (±0.18 kcal/mol)

OCCCO/C=C\S: 0.0
OCCCO/C=C/S: 0.2

### C19H32N2O (±0.3 kcal/mol)

O=C(N[C@H]1CCC[C@H]2CCNC[C@H]21)[C@@]12CCCC[C@@H]1CCC2: 0.0
O=C(N[C@H]1CCC[C@H]2CCNC[C@H]21)[C@@]12CCCC[C@H]1CCC2: 1.3
O=C(N[C@H]1CCC[C@H]2CCNC[C@H]21)[C@]12CCCC[C@@H]1CCC2: 3.0
O=C(N[C@H]1CCC[C@H]2CCNC[C@@H]21)[C@]12CCCC[C@@H]1CCC2: 4.5

### C9H13NS (±0.2 kcal/mol)

C=C[C@H](C#N)S/C=C/C(C)C: 0.0
C=C[C@H](C#N)S/C=C\C(C)C: 0.6